# Computed bonds broken and formed (isolated molecules, 298.15 K, bond dissociation enthalpies in kcal/mol, from a machine-learned potential, ±0.6 kcal/mol)

COC(=O)C(N)C(=O)NCBr + OO (hydrogen peroxide) -> ONCBr + COC(=O)C(N)C(=O)O
Broken: N-C in COC(=O)C(N)C(=O)NCBr 99.2, O-O in OO (hydrogen peroxide) 50.1
Formed: N-O in ONCBr 65.0, C-O in COC(=O)C(N)C(=O)O 109.2
ΔH = 149.3 - 174.2 = -24.9 kcal/mol